Computed bond dissociation enthalpies (gas phase, 298.15 K, some bonds left out, machine-learned potential, ±0.5 kcal/mol)

C=NOC(=O)CCF

bond  radicals formed                        bond dissociation enthalpy (kcal/mol)
C-F   [CH2]CC(=O)ON=C + fluorine atom ([F])  112.4
C-H   [CH]=NOC(=O)CCF + hydrogen atom ([H])  105.1
C-H   C=NOC(=O)C[CH]F + hydrogen atom ([H])  100.8
C-H   C=NOC(=O)[CH]CF + hydrogen atom ([H])  95.9
C-C   C=NO[C]=O + [CH2]CF                    91.6
C-C   [CH2]C(=O)ON=C + [CH2]F                88.0
C-O   C=N[O] + O=[C]CCF                      72.7
N-O   C=[N] + [O]C(=O)CCF                    50.6

CC(=O)OC(C#N)NC(=O)c1ccccc1

bond  radicals formed                                        bond dissociation enthalpy (kcal/mol)
C-H   CC(=O)OC(C#N)NC(=O)c1c[c]ccc1 + hydrogen atom ([H])    113.1
C-H   CC(=O)OC(C#N)NC(=O)c1cc[c]cc1 + hydrogen atom ([H])    113.0
C-H   CC(=O)OC(C#N)NC(=O)c1[c]cccc1 + hydrogen atom ([H])    111.2
N-H   CC(=O)OC(C#N)[N]C(=O)c1ccccc1 + hydrogen atom ([H])    111.0
C-C   CC(=O)O[CH]NC(=O)c1ccccc1 + [C]#N                      110.2
C-C   CC(=O)OC(C#N)N[C]=O + phenyl radical ([c]1ccccc1)      103.6
C-O   acetyl radical (C[C]=O) + N#CC([O])NC(=O)c1ccccc1      102.3
C-H   [CH2]C(=O)OC(C#N)NC(=O)c1ccccc1 + hydrogen atom ([H])  98.6
C-N   CC(=O)OC([NH])C#N + O=[C]c1ccccc1                      98.4
C-C   methyl radical ([CH3]) + N#CC(NC(=O)c1ccccc1)O[C]=O    96.5
C-H   CC(=O)O[C](C#N)NC(=O)c1ccccc1 + hydrogen atom ([H])    92.2
C-N   CC(=O)O[CH]C#N + [NH]C(=O)c1ccccc1                     86.3
C-O   CC([O])=O + N#C[CH]NC(=O)c1ccccc1                      72.8

COC(=O)CC(=O)C=CS(C)=O

bond  radicals formed                                   bond dissociation enthalpy (kcal/mol)
C-H   COC(=O)CC(=O)C=[C]S(C)=O + hydrogen atom ([H])    108.9
C-H   COC(=O)CC(=O)[C]=CS(C)=O + hydrogen atom ([H])    107.9
C-H   [CH2]S(=O)C=CC(=O)CC(=O)OC + hydrogen atom ([H])  102.3
C-O   methoxy radical (C[O]) + CS(=O)C=CC(=O)C[C]=O     100.7
C-H   [CH2]OC(=O)CC(=O)C=CS(C)=O + hydrogen atom ([H])  100.1
C-C   COC(=O)C[C]=O + [CH]=CS(C)=O                      95.8
C-H   COC(=O)[CH]C(=O)C=CS(C)=O + hydrogen atom ([H])   94.3
C-O   methyl radical ([CH3]) + CS(=O)C=CC(=O)CC([O])=O  89.4
C-C   CO[C]=O + [CH2]C(=O)C=CS(C)=O                     85.1
C-C   [CH2]C(=O)OC + CS(=O)C=C[C]=O                     76.0
C-S   [CH]=CC(=O)CC(=O)OC + C[S]=O                      63.9
C-S   COC(=O)CC(=O)C=C[S]=O + methyl radical ([CH3])    51.1

CSCC(N)CC(C)(C)C

bond  radicals formed                               bond dissociation enthalpy (kcal/mol)
C-H   [CH2]C(C)(C)CC(N)CSC + hydrogen atom ([H])    101.8
N-H   CSCC([NH])CC(C)(C)C + hydrogen atom ([H])     100.6
C-H   CSCC(N)[CH]C(C)(C)C + hydrogen atom ([H])     98.8
C-H   [CH2]SCC(N)CC(C)(C)C + hydrogen atom ([H])    94.0
C-H   CS[CH]C(N)CC(C)(C)C + hydrogen atom ([H])     93.6
C-H   CSC[C](N)CC(C)(C)C + hydrogen atom ([H])      87.8
C-C   CSCC(N)C[C](C)C + methyl radical ([CH3])      85.3
C-C   [CH2]C(N)CSC + tert-butyl radical (C[C](C)C)  84.8
C-N   CSC[CH]CC(C)(C)C + amino radical ([NH2])      83.5
C-C   CSC[CH]N + [CH2]C(C)(C)C                      79.4
C-C   [CH2]SC + CC(C)(C)C[CH]N                      74.4
C-S   C[S] + [CH2]C(N)CC(C)(C)C                     74.4
C-S   methyl radical ([CH3]) + CC(C)(C)CC(N)C[S]    73.5

C1CCN(C2CC2)CC1

bond  radicals formed                           bond dissociation enthalpy (kcal/mol)
C-H   [CH]1CC1N1CCCCC1 + hydrogen atom ([H])    109.4
C-H   [CH]1CCCN(C2CC2)C1 + hydrogen atom ([H])  100.3
C-H   C1CCN([C]2CC2)CC1 + hydrogen atom ([H])   99.4
C-H   [CH]1CCN(C2CC2)CC1 + hydrogen atom ([H])  99.3
C-H   [CH]1CCCCN1C1CC1 + hydrogen atom ([H])    92.5
C-N   C1CC[N]CC1 + [CH]1CC1                     91.9

CC(=O)OCC=CC(=O)OO

bond  radicals formed                                bond dissociation enthalpy (kcal/mol)
C-H   CC(=O)OCC=[C]C(=O)OO + hydrogen atom ([H])     114.5
C-H   CC(=O)OC[C]=CC(=O)OO + hydrogen atom ([H])     111.7
C-C   [CH2]OC(C)=O + [CH]=CC(=O)OO                   102.8
C-O   acetyl radical (C[C]=O) + [O]CC=CC(=O)OO       100.0
C-H   [CH2]C(=O)OCC=CC(=O)OO + hydrogen atom ([H])   98.6
O-H   CC(=O)OCC=CC(=O)O[O] + hydrogen atom ([H])     97.5
C-C   methyl radical ([CH3]) + O=[C]OCC=CC(=O)OO     95.5
C-O   CC(=O)OCC=C[C]=O + [O]O                        82.3
C-H   CC(=O)O[CH]C=CC(=O)OO + hydrogen atom ([H])    80.6
C-O   CC([O])=O + [CH2]C=CC(=O)OO                    71.5
O-O   CC(=O)OCC=CC([O])=O + hydroxyl radical ([OH])  46.3

CS(=O)(=O)c1c(Cc2nnn[nH]2)c(O)cc2cc[nH]c12

bond  radicals formed                                                       bond dissociation enthalpy (kcal/mol)
C-H   CS(=O)(=O)c1c(Cc2nnn[nH]2)c(O)cc2[c]c[nH]c12 + hydrogen atom ([H])    120.6
C-H   CS(=O)(=O)c1c(Cc2nnn[nH]2)c(O)cc2c[c][nH]c12 + hydrogen atom ([H])    119.6
C-H   CS(=O)(=O)c1c(Cc2nnn[nH]2)c(O)[c]c2cc[nH]c12 + hydrogen atom ([H])    115.4
C-O   CS(=O)(=O)c1c(Cc2nnn[nH]2)[c]cc2cc[nH]c12 + hydroxyl radical ([OH])   114.8
N-H   CS(=O)(=O)c1c(CC2=NN=N[N]2)c(O)cc2cc[nH]c12 + hydrogen atom ([H])     114.6
C-C   [CH2]c1c(O)cc2cc[nH]c2c1S(C)(=O)=O + [c]1nnn[nH]1                     108.2
C-H   [CH2]S(=O)(=O)c1c(Cc2nnn[nH]2)c(O)cc2cc[nH]c12 + hydrogen atom ([H])  103.9
C-C   CS(=O)(=O)c1[c]c(O)cc2cc[nH]c12 + [CH2]c1nnn[nH]1                     103.7
N-H   CS(=O)(=O)c1c(Cc2nnn[nH]2)c(O)cc2c1[N]C=C2 + hydrogen atom ([H])      96.1
C-S   C[S](=O)=O + Oc1cc2cc[nH]c2[c]c1Cc1nnn[nH]1                           90.8
C-H   CS(=O)(=O)c1c([CH]c2nnn[nH]2)c(O)cc2cc[nH]c12 + hydrogen atom ([H])   87.7
O-H   CS(=O)(=O)c1c(Cc2nnn[nH]2)c([O])cc2cc[nH]c12 + hydrogen atom ([H])    84.6
C-S   methyl radical ([CH3]) + O=[S](=O)c1c(Cc2nnn[nH]2)c(O)cc2cc[nH]c12    72.5

CC=CC(SC)C(O)Oc1nnco1

bond  radicals formed                                   bond dissociation enthalpy (kcal/mol)
C-H   CC=CC(SC)C(O)Oc1nn[c]o1 + hydrogen atom ([H])     121.3
C-O   CC=CC(SC)C([O])O + [c]1nnco1                      112.9
C-H   CC=[C]C(SC)C(O)Oc1nnco1 + hydrogen atom ([H])     110.1
O-H   CC=CC(SC)C([O])Oc1nnco1 + hydrogen atom ([H])     109.0
C-H   C[C]=CC(SC)C(O)Oc1nnco1 + hydrogen atom ([H])     108.5
C-O   CC=CC([CH]Oc1nnco1)SC + hydroxyl radical ([OH])   102.6
C-C   methyl radical ([CH3]) + [CH]=CC(SC)C(O)Oc1nnco1  101.9
C-H   CC=CC(SC)[C](O)Oc1nnco1 + hydrogen atom ([H])     97.1
C-H   [CH2]SC(C=CC)C(O)Oc1nnco1 + hydrogen atom ([H])   94.4
C-C   [CH]=CC + CS[CH]C(O)Oc1nnco1                      94.1
C-H   [CH2]C=CC(SC)C(O)Oc1nnco1 + hydrogen atom ([H])   87.5
C-H   CC=C[C](SC)C(O)Oc1nnco1 + hydrogen atom ([H])     82.9
C-S   CC=CC([S])C(O)Oc1nnco1 + methyl radical ([CH3])   73.5
C-C   CC=C[CH]SC + O[CH]Oc1nnco1                        71.6
C-O   CC=CC([CH]O)SC + [O]c1nnco1                       66.0
C-S   CC=C[CH]C(O)Oc1nnco1 + C[S]                       58.0